Calculated geometry (isolated molecules, Å, at the energy minimum)

30
C12H14N2O2
O 5.1098 3.6851 1.0260
H -3.2328 -3.7918 1.2170
H -0.2931 -2.0215 -1.5572
C 1.3525 1.6883 -0.9406
C 1.4214 0.6023 -0.0608
H 2.5034 -0.2495 1.5835
H 0.5788 1.7279 -1.6953
N -4.8004 -3.1033 0.0564
C -1.0140 -0.2530 -0.4294
H 0.6257 -1.2973 0.6097
C 2.4379 0.5842 0.8978
H 2.2214 3.5706 -1.5376
H -1.2308 0.7866 -0.6442
N 4.2284 3.7691 0.1829
C 3.3637 1.6138 0.9859
C 0.4522 -0.5122 -0.1137
C -0.1541 -0.9599 -1.4222
C -2.0553 -0.9577 0.3512
H -5.2390 -2.2336 -0.2158
H 4.1523 1.6076 1.7216
H -3.8231 -2.2265 1.7676
C -3.6194 -2.8295 0.8757
C 2.2657 2.7278 -0.8662
C 3.2598 2.6731 0.0994
H -2.2923 -2.6557 -0.8657
C -2.5831 -2.1436 0.0448
H 0.1435 -0.4224 -2.3105
O 4.0976 4.7029 -0.5959
H -5.4842 -3.6286 0.5834
H -2.3927 -0.4531 1.2521

Structure: NC/C=C/[C@@H]1C[C@H]1c1ccc([N+](=O)[O-])cc1